Calculated bonds broken and formed (gas phase, 298.15 K, bond dissociation enthalpies in kcal/mol, ±0.6 kcal/mol)

C=C(C)C=C=CCCOC + ClCl -> C=C(C)Cl + COCCC=C=CCl
Broken: C-C in C=C(C)C=C=CCCOC 92.3, Cl-Cl in ClCl 57.8
Formed: C-Cl in C=C(C)Cl 94.0, C-Cl in COCCC=C=CCl 71.4
ΔH = 150.1 - 165.4 = -15.3 kcal/mol

C=C(C)C=C=CCc1ccc(Cl)cc1 + S -> C=C(C)C=C=CS + Cc1ccc(Cl)cc1
Broken: C-C in C=C(C)C=C=CCc1ccc(Cl)cc1 61.0, S-H in S 90.9
Formed: C-S in C=C(C)C=C=CS 58.2, C-H in Cc1ccc(Cl)cc1 89.4
ΔH = 151.9 - 147.6 = 4.3 kcal/mol